A distorted molecule, calculated positions (Å) and forces (eV/Å, ±0.009). Atoms in the order of the SMILES, hydrogens last

C=C[C@H](S)N/C=C\OC

Energy above the relaxed shape: 2.05 eV

| atom | x (Å) | y (Å) | z (Å) | Fx (eV/Å) | Fy (eV/Å) | Fz (eV/Å) |
| --- | --- | --- | --- | --- | --- | --- |
| C1 | 0.56 | 2.88 | -1.05 | 9.97 | 2.70 | -11.20 |
| C2 | -0.20 | 2.90 | -0.14 | -8.71 | -2.37 | 9.50 |
| C3 | -0.92 | 1.59 | 0.32 | 1.21 | 0.83 | 0.96 |
| S4 | -0.66 | 1.41 | 2.20 | -2.50 | -0.20 | -0.20 |
| N5 | -0.46 | 0.45 | -0.36 | 0.87 | -2.65 | -1.26 |
| C6 | -1.23 | -0.76 | -0.24 | 2.46 | 0.05 | 0.40 |
| C7 | -0.59 | -1.97 | -0.18 | -0.41 | 1.00 | -1.15 |
| O8 | 0.82 | -2.13 | -0.46 | -3.91 | 3.03 | -0.27 |
| C9 | 1.23 | -3.26 | 0.10 | 5.62 | -1.61 | 1.70 |
| H10 | 1.09 | 3.86 | -1.37 | -0.97 | -1.59 | 0.68 |
| H11 | 0.89 | 2.10 | -1.75 | -0.65 | -0.20 | 0.74 |
| H12 | -0.43 | 3.75 | 0.46 | -0.10 | 0.46 | 0.26 |
| H13 | -2.00 | 1.63 | 0.17 | 0.04 | 0.29 | 0.34 |
| H14 | 0.59 | 1.67 | 2.29 | 1.84 | 0.47 | -0.28 |
| H15 | 0.56 | 0.17 | -0.37 | -1.78 | 1.08 | 0.30 |
| H16 | -2.30 | -0.64 | -0.13 | 0.14 | -0.24 | 0.04 |
| H17 | -1.19 | -2.88 | -0.14 | 0.56 | 0.21 | -0.02 |
| H18 | 2.43 | -3.28 | -0.09 | -2.78 | -0.26 | 0.43 |
| H19 | 0.83 | -4.13 | -0.35 | -0.65 | -1.11 | -0.54 |
| H20 | 1.13 | -3.31 | 1.20 | -0.25 | 0.11 | -0.42 |